Reaction enthalpies from bond strengths, calculated (gas phase, 298.15 K, bond dissociation enthalpies in kJ/mol, ±1.9 kJ/mol)

FC1CCSCC1 + ammonia (N) → NF + C1CCSCC1
Broken: F-C in FC1CCSCC1 482.0, N-H in ammonia (N) 448.6
Formed: F-N in NF 291.8, C-H in C1CCSCC1 414.6
ΔH = 930.6 - 706.4 = 224.2 kJ/mol